A relaxed molecule, computed positions (Å). Atoms in the order of the SMILES, hydrogens last

**NC(=O)[C@H]1C=CCC[C@@H]1CF**

atom	x (Å)	y (Å)	z (Å)
N1	2.948	0.503	-0.853
C2	1.632	0.842	-0.880
O3	1.226	1.815	-1.485
C4	0.726	-0.066	-0.055
C5	0.786	0.367	1.390
C6	-0.291	0.485	2.166
C7	-1.680	0.157	1.706
C8	-1.660	-0.656	0.419
C9	-0.701	-0.043	-0.597
C10	-0.788	-0.726	-1.940
F11	-0.438	-2.074	-1.816
H12	3.262	-0.352	-0.440
H13	3.597	1.065	-1.374
H14	1.117	-1.088	-0.132
H15	1.764	0.604	1.791
H16	-0.166	0.830	3.185
H17	-2.239	1.086	1.555
H18	-2.206	-0.388	2.491
H19	-1.344	-1.678	0.634
H20	-2.663	-0.716	-0.009
H21	-0.969	1.004	-0.763
H22	-1.806	-0.694	-2.329
H23	-0.107	-0.278	-2.663